Electron affinities of radicals (calculated, gas phase, 298.15 K, machine-learned potential, ±0.5 kcal/mol):

radical,anion,electron affinity (kcal/mol)
[CH2]C(=O)Oc1ccc(N)nn1,[CH2-]C(=O)Oc1ccc(N)nn1,54.4
CC(=O)Oc1ccc([NH])nn1,CC(=O)Oc1ccc([NH-])nn1,59.0
CSC[CH]C#N,CSC[CH-]C#N,42.3
Cc1ccc(CN(C)C(=O)[CH]C#N)cc1,Cc1ccc(CN(C)C(=O)[CH-]C#N)cc1,61.8